Enthalpies of homolysis (calculated, gas phase, 298.15 K, ±2 kJ/mol):

CC1(S)CCCCCN1:

{"bond": "C-C", "radicals_formed": "methyl radical, [CH3] + S[C]1CCCCCN1", "enthalpy_of_homolysis_kj_per_mol": 330.8}
{"bond": "C-S", "radicals_formed": "C[C]1CCCCCN1 + sulfanyl radical, [SH]", "enthalpy_of_homolysis_kj_per_mol": 285.7}
{"bond": "C-H", "radicals_formed": "[CH2]C1(S)CCCCCN1 + hydrogen atom, [H]", "enthalpy_of_homolysis_kj_per_mol": 422.7}
{"bond": "S-H", "radicals_formed": "CC1([S])CCCCCN1 + hydrogen atom, [H]", "enthalpy_of_homolysis_kj_per_mol": 362.0}
{"bond": "C-H", "radicals_formed": "CC1(S)[CH]CCCCN1 + hydrogen atom, [H]", "enthalpy_of_homolysis_kj_per_mol": 404.8}
{"bond": "C-H", "radicals_formed": "CC1(S)C[CH]CCCN1 + hydrogen atom, [H]", "enthalpy_of_homolysis_kj_per_mol": 410.6}
{"bond": "C-H", "radicals_formed": "CC1(S)CC[CH]CCN1 + hydrogen atom, [H]", "enthalpy_of_homolysis_kj_per_mol": 411.5}
{"bond": "C-H", "radicals_formed": "CC1(S)CCC[CH]CN1 + hydrogen atom, [H]", "enthalpy_of_homolysis_kj_per_mol": 413.3}
{"bond": "C-H", "radicals_formed": "CC1(S)CCCC[CH]N1 + hydrogen atom, [H]", "enthalpy_of_homolysis_kj_per_mol": 387.3}
{"bond": "N-H", "radicals_formed": "CC1(S)CCCCC[N]1 + hydrogen atom, [H]", "enthalpy_of_homolysis_kj_per_mol": 394.6}

CC1(S)CCCCS1:

{"bond": "C-C", "radicals_formed": "methyl radical, [CH3] + S[C]1CCCCS1", "enthalpy_of_homolysis_kj_per_mol": 335.9}
{"bond": "C-S", "radicals_formed": "C[C]1CCCCS1 + sulfanyl radical, [SH]", "enthalpy_of_homolysis_kj_per_mol": 285.0}
{"bond": "C-H", "radicals_formed": "[CH2]C1(S)CCCCS1 + hydrogen atom, [H]", "enthalpy_of_homolysis_kj_per_mol": 423.7}
{"bond": "S-H", "radicals_formed": "CC1([S])CCCCS1 + hydrogen atom, [H]", "enthalpy_of_homolysis_kj_per_mol": 353.7}
{"bond": "C-H", "radicals_formed": "CC1(S)[CH]CCCS1 + hydrogen atom, [H]", "enthalpy_of_homolysis_kj_per_mol": 411.4}
{"bond": "C-H", "radicals_formed": "CC1(S)C[CH]CCS1 + hydrogen atom, [H]", "enthalpy_of_homolysis_kj_per_mol": 413.7}
{"bond": "C-H", "radicals_formed": "CC1(S)CC[CH]CS1 + hydrogen atom, [H]", "enthalpy_of_homolysis_kj_per_mol": 412.0}
{"bond": "C-H", "radicals_formed": "CC1(S)CCC[CH]S1 + hydrogen atom, [H]", "enthalpy_of_homolysis_kj_per_mol": 393.8}

CC1(S)COCC1C#N:

{"bond": "C-C", "radicals_formed": "methyl radical, [CH3] + N#CC1COC[C]1S", "enthalpy_of_homolysis_kj_per_mol": 355.2}
{"bond": "C-S", "radicals_formed": "C[C]1COCC1C#N + sulfanyl radical, [SH]", "enthalpy_of_homolysis_kj_per_mol": 299.3}
{"bond": "C-C", "radicals_formed": "CC1(S)[CH]COC1 + [C]#N", "enthalpy_of_homolysis_kj_per_mol": 488.7}
{"bond": "C-H", "radicals_formed": "[CH2]C1(S)COCC1C#N + hydrogen atom, [H]", "enthalpy_of_homolysis_kj_per_mol": 425.0}
{"bond": "S-H", "radicals_formed": "CC1([S])COCC1C#N + hydrogen atom, [H]", "enthalpy_of_homolysis_kj_per_mol": 371.4}
{"bond": "C-H", "radicals_formed": "CC1(S)[CH]OCC1C#N + hydrogen atom, [H]", "enthalpy_of_homolysis_kj_per_mol": 387.2}
{"bond": "C-H", "radicals_formed": "CC1(S)CO[CH]C1C#N + hydrogen atom, [H]", "enthalpy_of_homolysis_kj_per_mol": 394.7}
{"bond": "C-H", "radicals_formed": "CC1(S)COC[C]1C#N + hydrogen atom, [H]", "enthalpy_of_homolysis_kj_per_mol": 370.4}

CC1(S)SCNCCc2c1nc(O)c(S(N)(=O)=O)c2[Si](C)(C)C:

{"bond": "C-C", "radicals_formed": "methyl radical, [CH3] + C[Si](C)(C)c1c2c(nc(O)c1S(N)(=O)=O)[C](S)SCNCC2", "enthalpy_of_homolysis_kj_per_mol": 282.0}
{"bond": "C-S", "radicals_formed": "C[C]1SCNCCc2c1nc(O)c(S(N)(=O)=O)c2[Si](C)(C)C + sulfanyl radical, [SH]", "enthalpy_of_homolysis_kj_per_mol": 226.9}
{"bond": "C-O", "radicals_formed": "CC1(S)SCNCCc2c1n[c]c(S(N)(=O)=O)c2[Si](C)(C)C + hydroxyl radical, [OH]", "enthalpy_of_homolysis_kj_per_mol": 471.7}
{"bond": "C-S", "radicals_formed": "CC1(S)SCNCCc2c([Si](C)(C)C)[c]c(O)nc21 + N[S](=O)=O", "enthalpy_of_homolysis_kj_per_mol": 312.9}
{"bond": "N-S", "radicals_formed": "CC1(S)SCNCCc2c1nc(O)c([S](=O)=O)c2[Si](C)(C)C + amino radical, [NH2]", "enthalpy_of_homolysis_kj_per_mol": 310.7}
{"bond": "C-Si", "radicals_formed": "CC1(S)SCNCCc2[c]c(S(N)(=O)=O)c(O)nc21 + C[Si](C)C", "enthalpy_of_homolysis_kj_per_mol": 388.1}
{"bond": "C-Si", "radicals_formed": "C[Si](C)c1c2c(nc(O)c1S(N)(=O)=O)C(C)(S)SCNCC2 + methyl radical, [CH3]", "enthalpy_of_homolysis_kj_per_mol": 356.0}
{"bond": "C-H", "radicals_formed": "[CH2]C1(S)SCNCCc2c1nc(O)c(S(N)(=O)=O)c2[Si](C)(C)C + hydrogen atom, [H]", "enthalpy_of_homolysis_kj_per_mol": 424.3}
{"bond": "S-H", "radicals_formed": "CC1([S])SCNCCc2c1nc(O)c(S(N)(=O)=O)c2[Si](C)(C)C + hydrogen atom, [H]", "enthalpy_of_homolysis_kj_per_mol": 350.3}
{"bond": "C-H", "radicals_formed": "CC1(S)S[CH]NCCc2c1nc(O)c(S(N)(=O)=O)c2[Si](C)(C)C + hydrogen atom, [H]", "enthalpy_of_homolysis_kj_per_mol": 361.3}
{"bond": "N-H", "radicals_formed": "CC1(S)SC[N]CCc2c1nc(O)c(S(N)(=O)=O)c2[Si](C)(C)C + hydrogen atom, [H]", "enthalpy_of_homolysis_kj_per_mol": 400.7}
{"bond": "C-H", "radicals_formed": "CC1(S)SCN[CH]Cc2c1nc(O)c(S(N)(=O)=O)c2[Si](C)(C)C + hydrogen atom, [H]", "enthalpy_of_homolysis_kj_per_mol": 390.5}
{"bond": "C-H", "radicals_formed": "CC1(S)SCNC[CH]c2c1nc(O)c(S(N)(=O)=O)c2[Si](C)(C)C + hydrogen atom, [H]", "enthalpy_of_homolysis_kj_per_mol": 370.2}
{"bond": "O-H", "radicals_formed": "CC1(S)SCNCCc2c1nc([O])c(S(N)(=O)=O)c2[Si](C)(C)C + hydrogen atom, [H]", "enthalpy_of_homolysis_kj_per_mol": 379.3}
{"bond": "N-H", "radicals_formed": "CC1(S)SCNCCc2c1nc(O)c(S([NH])(=O)=O)c2[Si](C)(C)C + hydrogen atom, [H]", "enthalpy_of_homolysis_kj_per_mol": 452.7}
{"bond": "C-H", "radicals_formed": "[CH2][Si](C)(C)c1c2c(nc(O)c1S(N)(=O)=O)C(C)(S)SCNCC2 + hydrogen atom, [H]", "enthalpy_of_homolysis_kj_per_mol": 413.8}

CC1(SCc2ccsc2Cl)CCCCCC1:

{"bond": "C-C", "radicals_formed": "methyl radical, [CH3] + Clc1sccc1CS[C]1CCCCCC1", "enthalpy_of_homolysis_kj_per_mol": 337.6}
{"bond": "C-S", "radicals_formed": "C[C]1CCCCCC1 + [S]Cc1ccsc1Cl", "enthalpy_of_homolysis_kj_per_mol": 301.8}
{"bond": "C-S", "radicals_formed": "CC1([S])CCCCCC1 + [CH2]c1ccsc1Cl", "enthalpy_of_homolysis_kj_per_mol": 263.0}
{"bond": "C-C", "radicals_formed": "[CH2]SC1(C)CCCCCC1 + Clc1[c]ccs1", "enthalpy_of_homolysis_kj_per_mol": 424.1}
{"bond": "C-Cl", "radicals_formed": "CC1(SCc2[c]scc2)CCCCCC1 + chlorine atom, [Cl]", "enthalpy_of_homolysis_kj_per_mol": 414.8}
{"bond": "C-H", "radicals_formed": "[CH2]C1(SCc2ccsc2Cl)CCCCCC1 + hydrogen atom, [H]", "enthalpy_of_homolysis_kj_per_mol": 419.4}
{"bond": "C-H", "radicals_formed": "CC1(S[CH]c2ccsc2Cl)CCCCCC1 + hydrogen atom, [H]", "enthalpy_of_homolysis_kj_per_mol": 350.1}
{"bond": "C-H", "radicals_formed": "CC1(SCc2[c]csc2Cl)CCCCCC1 + hydrogen atom, [H]", "enthalpy_of_homolysis_kj_per_mol": 484.7}
{"bond": "C-H", "radicals_formed": "CC1(SCc2c[c]sc2Cl)CCCCCC1 + hydrogen atom, [H]", "enthalpy_of_homolysis_kj_per_mol": 491.3}
{"bond": "C-H", "radicals_formed": "CC1(SCc2ccsc2Cl)[CH]CCCCC1 + hydrogen atom, [H]", "enthalpy_of_homolysis_kj_per_mol": 394.3}
{"bond": "C-H", "radicals_formed": "CC1(SCc2ccsc2Cl)C[CH]CCCC1 + hydrogen atom, [H]", "enthalpy_of_homolysis_kj_per_mol": 406.9}
{"bond": "C-H", "radicals_formed": "CC1(SCc2ccsc2Cl)CC[CH]CCC1 + hydrogen atom, [H]", "enthalpy_of_homolysis_kj_per_mol": 403.3}